# Calculated bond dissociation enthalpies (isolated molecules, 298.15 K, ±0.5 kcal/mol)

## O=C(NC(O)Cc1ccccc1)c1ccccc1

bond: radicals formed, bond dissociation enthalpy (kcal/mol)
- C-C: O=C(N[CH]O)c1ccccc1 + [CH2]c1ccccc1, 74.1
- C-H: O=C(NC(O)[CH]c1ccccc1)c1ccccc1 + [H], 91.9
- C-H: O=C(N[C](O)Cc1ccccc1)c1ccccc1 + [H], 92.0
- C-O: O=C(N[CH]Cc1ccccc1)c1ccccc1 + [OH], 94.6
- C-N: [NH]C(=O)c1ccccc1 + O[CH]Cc1ccccc1, 98.1
- C-N: O=[C]c1ccccc1 + [NH]C(O)Cc1ccccc1, 98.1
- C-C: O=[C]NC(O)Cc1ccccc1 + [c]1ccccc1, 103.0
- C-C: [CH2]C(O)NC(=O)c1ccccc1 + [c]1ccccc1, 105.2
- N-H: O=C([N]C(O)Cc1ccccc1)c1ccccc1 + [H], 107.3
- O-H: [O]C(Cc1ccccc1)NC(=O)c1ccccc1 + [H], 107.8
- C-H: O=C(NC(O)Cc1c[c]ccc1)c1ccccc1 + [H], 112.2
- C-H: O=C(NC(O)Cc1[c]cccc1)c1ccccc1 + [H], 112.3
- C-H: O=C(NC(O)Cc1ccccc1)c1[c]cccc1 + [H], 112.3
- C-H: O=C(NC(O)Cc1ccccc1)c1c[c]ccc1 + [H], 112.5
- C-H: O=C(NC(O)Cc1ccccc1)c1cc[c]cc1 + [H], 112.9
- C-H: O=C(NC(O)Cc1cc[c]cc1)c1ccccc1 + [H], 112.9

## CNC(=O)C[SiH3]

- C-Si: [CH2]C(=O)NC + [SiH3], 83.9
- C-C: CN[C]=O + [CH2][SiH3], 86.3
- Si-H: CNC(=O)C[SiH2] + [H], 92.6
- C-H: [CH2]NC(=O)C[SiH3] + [H], 94.0
- C-N: [CH3] + [NH]C(=O)C[SiH3], 94.1
- C-H: CNC(=O)[CH][SiH3] + [H], 95.5
- C-N: C[NH] + O=[C]C[SiH3], 95.8
- N-H: C[N]C(=O)C[SiH3] + [H], 106.6

## CC(=O)Nc1coc(C=O)n1

- C-N: C[C]=O + [NH]c1coc(C=O)n1, 84.8
- C-C: [CH3] + O=[C]Nc1coc(C=O)n1, 90.8
- C-H: CC(=O)Nc1coc([C]=O)n1 + [H], 93.0
- C-H: [CH2]C(=O)Nc1coc(C=O)n1 + [H], 98.0
- N-H: CC(=O)[N]c1coc(C=O)n1 + [H], 99.4
- C-C: CC(=O)Nc1co[c]n1 + [CH]=O, 102.8
- C-N: CC([NH])=O + O=Cc1n[c]co1, 119.3
- C-H: CC(=O)Nc1[c]oc(C=O)n1 + [H], 123.3

## CC(=O)NCC(=O)OCCO

- C-H: CC(=O)N[CH]C(=O)OCCO + [H], 84.0
- C-C: [CH2]NC(C)=O + O=[C]OCCO, 87.4
- C-C: [CH2]OC(=O)CNC(C)=O + [CH2]O, 87.5
- C-C: [CH3] + O=[C]NCC(=O)OCCO, 89.4
- C-N: CC([NH])=O + [CH2]C(=O)OCCO, 92.0
- C-H: CC(=O)NCC(=O)OC[CH]O + [H], 92.1
- C-O: CC(=O)NCC([O])=O + [CH2]CO, 92.4
- C-O: [CH2]COC(=O)CNC(C)=O + [OH], 95.4
- C-N: C[C]=O + [NH]CC(=O)OCCO, 96.9
- C-H: [CH2]C(=O)NCC(=O)OCCO + [H], 98.5
- C-H: CC(=O)NCC(=O)O[CH]CO + [H], 99.6
- C-O: CC(=O)NC[C]=O + [O]CCO, 101.3
- O-H: CC(=O)NCC(=O)OCC[O] + [H], 107.1
- N-H: CC(=O)[N]CC(=O)OCCO + [H], 109.0

## CC(=O)CCCOC=O

- C-C: C[C]=O + [CH2]CCOC=O, 85.4
- C-C: [CH3] + O=[C]CCCOC=O, 86.1
- C-C: [CH2]C(C)=O + [CH2]COC=O, 86.5
- C-C: [CH2]CC(C)=O + [CH2]OC=O, 91.2
- C-O: [CH2]CCC(C)=O + [O]C=O, 93.7
- C-H: CC(=O)[CH]CCOC=O + [H], 93.9
- C-H: [CH2]C(=O)CCCOC=O + [H], 97.4
- C-H: CC(=O)CCCO[C]=O + [H], 98.9
- C-H: CC(=O)CC[CH]OC=O + [H], 99.9
- C-O: CC(=O)CCC[O] + [CH]=O, 100.3
- C-H: CC(=O)C[CH]COC=O + [H], 100.5

## CC1CC(CO)CO1

- C-C: CC1C[CH]CO1 + [CH2]O, 85.8
- C-C: [CH3] + OCC1C[CH]OC1, 87.2
- C-H: CC1CC(CO)[CH]O1 + [H], 93.6
- C-H: C[C]1CC(CO)CO1 + [H], 93.6
- C-H: CC1CC([CH]O)CO1 + [H], 94.0
- C-O: [CH2]C1COC(C)C1 + [OH], 95.4
- C-H: CC1C[C](CO)CO1 + [H], 98.5
- C-H: CC1[CH]C(CO)CO1 + [H], 99.1
- C-H: [CH2]C1CC(CO)CO1 + [H], 103.3
- O-H: CC1CC(C[O])CO1 + [H], 105.7